# Computed bond lengths and angles of CO[C@H]1CCCOC[C@H]1NC[C@H]1CCC[C@@]1(Cl)C(=O)OCN (gas phase, atoms numbered as in the SMILES, hydrogens last)

bond: length (Å)
C1-O2: 1.409
O2-C3: 1.418
C3-C4: 1.533
C4-C5: 1.526
C5-C6: 1.519
C6-O7: 1.418
O7-C8: 1.416
C8-C9: 1.541
C9-N10: 1.457
N10-C11: 1.459
C11-C12: 1.525
C12-C13: 1.550
C13-C14: 1.532
C14-C15: 1.523
C15-C16: 1.524
C16-Cl17: 1.819
C16-C18: 1.521
C18=O19: 1.208
C18-O20: 1.330
O20-C21: 1.460
C21-N22: 1.417
C9-C3: 1.527
C16-C12: 1.552

angle: value (degrees)
C1-O2-C3: 112.2
O2-C3-C4: 112.0
O2-C3-C9: 107.5
C4-C3-C9: 114.0
C3-C4-C5: 111.9
C4-C5-C6: 114.1
C5-C6-O7: 113.8
C6-O7-C8: 113.6
O7-C8-C9: 115.1
C8-C9-N10: 111.7
C8-C9-C3: 111.2
N10-C9-C3: 111.3
C9-N10-C11: 114.0
N10-C11-C12: 110.6